Bond lengths and angles (calculated, isolated molecules, atoms numbered as in the SMILES, hydrogens last)

**CN(C)C1=C[C@@H]1C(F)(F)F**

bond,length (Å)
C1-N2,1.451
N2-C3,1.453
N2-C4,1.350
C4=C5,1.302
C5-C6,1.505
C6-C7,1.502
C7-F8,1.341
C7-F9,1.347
C7-F10,1.336
C6-C4,1.481
C1-H11,1.087
C1-H12,1.095
C1-H13,1.088
C3-H14,1.088
C3-H15,1.086
C3-H16,1.095
C5-H17,1.070
C6-H18,1.089

angle,value (degrees)
C1-N2-C3,115.4
C1-N2-C4,115.8
C3-N2-C4,117.2
N2-C4-C5,152.9
N2-C4-C6,141.6
C5-C4-C6,65.1
C4-C5-C6,63.2
C5-C6-C7,120.7
C5-C6-C4,51.7
C7-C6-C4,119.7
C6-C7-F8,112.0
C6-C7-F9,111.0
C6-C7-F10,112.8
F8-C7-F9,106.4

**CN(C)C1=C[C@@H]1CCl**

bond,length (Å)
C1-N2,1.449
N2-C3,1.451
N2-C4,1.351
C4=C5,1.305
C5-C6,1.517
C6-C7,1.503
C7-Cl8,1.802
C6-C4,1.484
C1-H9,1.088
C1-H10,1.087
C1-H11,1.095
C3-H12,1.096
C3-H13,1.086
C3-H14,1.089
C5-H15,1.072
C6-H16,1.091
C7-H17,1.086
C7-H18,1.087

angle,value (degrees)
C1-N2-C3,115.6
C1-N2-C4,116.0
C3-N2-C4,118.0
N2-C4-C5,151.0
N2-C4-C6,142.8
C5-C4-C6,65.5
C4-C5-C6,62.9
C5-C6-C7,119.2
C5-C6-C4,51.5
C7-C6-C4,121.2
C6-C7-Cl8,111.8

**CN(C)C1=C[C@@H]1CN**

bond,length (Å)
C1-N2,1.450
N2-C3,1.450
N2-C4,1.358
C4=C5,1.304
C5-C6,1.518
C6-C7,1.526
C7-N8,1.456
C6-C4,1.485
C1-H9,1.087
C1-H10,1.096
C1-H11,1.089
C3-H12,1.087
C3-H13,1.096
C3-H14,1.088
C5-H15,1.072
C6-H16,1.092
C7-H17,1.092
C7-H18,1.092
N8-H19,1.013
N8-H20,1.013

angle,value (degrees)
C1-N2-C3,115.1
C1-N2-C4,116.6
C3-N2-C4,115.6
N2-C4-C5,150.9
N2-C4-C6,143.0
C5-C4-C6,65.6
C4-C5-C6,62.9
C5-C6-C7,121.7
C5-C6-C4,51.5
C7-C6-C4,121.3
C6-C7-N8,116.0

**CN(C)C1=C[C@@H]1Cc1ccccc1**

bond,length (Å)
C1-N2,1.450
N2-C3,1.452
N2-C4,1.357
C4=C5,1.304
C5-C6,1.516
C6-C7,1.524
C7-C8,1.504
C8:C9,1.396
C9:C10,1.390
C10:C11,1.391
C11:C12,1.391
C12:C13,1.391
C6-C4,1.484
C13:C8,1.395
C1-H14,1.089
C1-H15,1.096
C1-H16,1.087
C3-H17,1.096
C3-H18,1.087
C3-H19,1.089
C5-H20,1.072
C6-H21,1.092
C7-H22,1.093
C7-H23,1.091
C9-H24,1.083
C10-H25,1.081
C11-H26,1.081
C12-H27,1.081
C13-H28,1.083

angle,value (degrees)
C1-N2-C3,115.0
C1-N2-C4,115.3
C3-N2-C4,116.7
N2-C4-C5,151.2
N2-C4-C6,142.8
C5-C4-C6,65.5
C4-C5-C6,63.0
C5-C6-C7,121.6
C5-C6-C4,51.5
C7-C6-C4,120.9
C6-C7-C8,111.6
C7-C8-C9,120.7
C7-C8-C13,120.8
C9-C8-C13,118.4

**CN(C)[C@@H]1C=C1Br**

bond,length (Å)
C1-N2,1.449
N2-C3,1.452
N2-C4,1.432
C4-C5,1.544
C5=C6,1.297
C6-Br7,1.853
C6-C4,1.469
C1-H8,1.088
C1-H9,1.100
C1-H10,1.088
C3-H11,1.088
C3-H12,1.089
C3-H13,1.100
C4-H14,1.087
C5-H15,1.074

angle,value (degrees)
C1-N2-C3,111.2
C1-N2-C4,114.2
C3-N2-C4,110.9
N2-C4-C5,124.1
N2-C4-C6,122.6
C5-C4-C6,50.9
C4-C5-C6,61.6
C5-C6-Br7,147.3
C5-C6-C4,67.5
Br7-C6-C4,145.2

**CN(C)[C@@H]1C=C1C1CCC1**

bond,length (Å)
C1-N2,1.452
N2-C3,1.452
N2-C4,1.446
C4-C5,1.492
C5=C6,1.299
C6-C7,1.467
C7-C8,1.545
C8-C9,1.544
C9-C10,1.544
C6-C4,1.493
C10-C7,1.554
C1-H11,1.089
C1-H12,1.102
C1-H13,1.089
C3-H14,1.089
C3-H15,1.089
C3-H16,1.102
C4-H17,1.097
C5-H18,1.074
C7-H19,1.092
C8-H20,1.089
C8-H21,1.087
C9-H22,1.087
C9-H23,1.089
C10-H24,1.087
C10-H25,1.089

angle,value (degrees)
C1-N2-C3,110.4
C1-N2-C4,110.3
C3-N2-C4,110.0
N2-C4-C5,120.1
N2-C4-C6,119.5
C5-C4-C6,51.6
C4-C5-C6,64.2
C5-C6-C7,151.1
C5-C6-C4,64.1
C7-C6-C4,144.6
C6-C7-C8,119.1
C6-C7-C10,117.7
C8-C7-C10,88.1
C7-C8-C9,88.3